# Reaction energies (calculated, isolated molecules, 298.15 K, ±0.8 kcal/mol)

reaction: ΔH (kcal/mol)
- CCC=Cc1cccc(OC)c1 + Cl → CCC(Cl)Cc1cccc(OC)c1: -13.7
- CCC=Cc1cccc(OC)c1 + O[N+](=O)[O-] → CCC=Cc1cccc(OC)c1[N+](=O)[O-] + O: -24.4
- CCC=Cc1cccc(OC)c1 + BrBr → CCC(Br)C(Br)c1cccc(OC)c1: -26.5
- CCC=Cc1cccc(OC)c1 + Br → CCC(Br)Cc1cccc(OC)c1: -16.0
- CCC=Cc1cccc(OC)c1 + Cl → CCCC(Cl)c1cccc(OC)c1: -12.3
- CCC=Cc1cccc(OC)c1 + C → C=Cc1cccc(OC)c1 + CCC: 5.0
- CCC=Cc1cccc(OC)c1 + C=CC=C → CCC1CC=CCC1c1cccc(OC)c1: -36.8
- CCC=Cc1cccc(OC)c1 + Br → CCCC(Br)c1cccc(OC)c1: -14.6
- CCC=Cc1cccc(S(C)(=O)=O)c1 + Cl → CCCC(Cl)c1cccc(S(C)(=O)=O)c1: -12.0
- CCC=Cc1cccc(S(C)(=O)=O)c1 + BrBr → CCC(Br)C(Br)c1cccc(S(C)(=O)=O)c1: -26.2
- CCC=Cc1cccc(S(C)(=O)=O)c1 + ClCl → CS(=O)(=O)c1cccc(C=CCCCl)c1 + Cl: -28.3
- CCC=Cc1cccc(S(C)(=O)=O)c1 + ClCl → CC(Cl)C=Cc1cccc(S(C)(=O)=O)c1 + Cl: -30.5
- CCC=Cc1cccc(S(C)(=O)=O)c1 + O → CCC(O)Cc1cccc(S(C)(=O)=O)c1: -8.5
- CCC=Cc1cccc(S(C)(=O)=O)c1 + Br → CCC(Br)Cc1cccc(S(C)(=O)=O)c1: -15.9
- CCC=Cc1cccc(S(C)(=O)=O)c1 + ClCl → CCC=Cc1cc(Cl)cc(S(C)(=O)=O)c1 + Cl: -28.5
- CCC=Cc1cccc(S(C)(=O)=O)c1 + O → CCCC(O)c1cccc(S(C)(=O)=O)c1: -7.4
- CCc1cccc(C=CCC#N)c1 + ClCl → CC(Cl)c1cccc(C=CCC#N)c1 + Cl: -30.1
- CCc1cccc(C=CCC#N)c1 + ClCl → CCc1cccc(C=CC(Cl)C#N)c1 + Cl: -23.5
- CCc1cccc(C=CCC#N)c1 + [H][H] → CCc1cccc(CCCC#N)c1: -28.6
- CCc1cccc(C=CCC#N)c1 + C=CC=C → CCc1cccc(C2CC=CCC2CC#N)c1: -40.2
- CCc1cccc(C=CCC#N)c1 + O → CCc1cccc(C=CCC(N)=O)c1: -18.0
- CCc1cccc(C=CCC#N)c1 + ClCl → CCc1cccc(C=CCC#N)c1Cl + Cl: -28.8
- CCc1cccc(C=CCC#N)c1 + Cl → CCc1cccc(C(Cl)CCC#N)c1: -13.5
- CCc1cccc(C=CCC#N)c1 + Cl → CCc1cccc(CC(Cl)CC#N)c1: -13.8
- CCc1cccc(C=CCC(=O)O)c1 + ClCl → CCc1cc(C=CCC(=O)O)ccc1Cl + Cl: -30.0
- CCc1cccc(C=CCC(=O)O)c1 + ClCl → CCc1cc(Cl)cc(C=CCC(=O)O)c1 + Cl: -29.7
- CCc1cccc(C=CCC(=O)O)c1 + C → CC(=O)O + CC=Cc1cccc(CC)c1: 1.4
- CCc1cccc(C=CCC(=O)O)c1 + Cl → CCc1cccc(C(Cl)CCC(=O)O)c1: -14.0
- CCc1cccc(C=CCC(=O)O)c1 + Br → CCc1cccc(CC(Br)CC(=O)O)c1: -15.8
- CCc1cccc(C=CCC(=O)O)c1 + O → CCc1cccc(C(O)CCC(=O)O)c1: -9.5
- CCc1cccc(C=CCC(=O)O)c1 + C=CC=C → CCc1cccc(C2CC=CCC2CC(=O)O)c1: -38.6
- CCc1cccc(C=CCC(=O)O)c1 + [H][H] → CCc1cccc(CCCC(=O)O)c1: -28.0